## Bond strengths (computed, isolated molecules, 298.15 K, machine-learned potential, ±0.6 kcal/mol)

### CC(C)c1cccc(C(F)(F)F)c1

bond  radicals formed                                    bond dissociation enthalpy (kcal/mol)
C-C   methyl radical ([CH3]) + C[CH]c1cccc(C(F)(F)F)c1   76.7
C-C   isopropyl radical (C[CH]C) + FC(F)(F)c1c[c]ccc1    101.7
C-C   CC(C)c1c[c]ccc1 + F[C](F)F                         110.7
C-F   CC(C)c1cccc([C](F)F)c1 + fluorine atom ([F])       119.5
C-H   [CH2]C(C)c1cccc(C(F)(F)F)c1 + hydrogen atom ([H])  101.7
C-H   C[C](C)c1cccc(C(F)(F)F)c1 + hydrogen atom ([H])    86.9
C-H   CC(C)c1[c]ccc(C(F)(F)F)c1 + hydrogen atom ([H])    112.4
C-H   CC(C)c1c[c]cc(C(F)(F)F)c1 + hydrogen atom ([H])    113.1
C-H   CC(C)c1cc[c]c(C(F)(F)F)c1 + hydrogen atom ([H])    114.4
C-H   CC(C)c1[c]c(C(F)(F)F)ccc1 + hydrogen atom ([H])    113.3

### C#CC1CCC=CC1c1ccccc1

bond  radicals formed                                bond dissociation enthalpy (kcal/mol)
C-C   [C]#C + [CH]1CCC=CC1c1ccccc1                   124.7
C-C   C#CC1[CH]C=CCC1 + phenyl radical ([c]1ccccc1)  88.0
C-H   [C]#CC1CCC=CC1c1ccccc1 + hydrogen atom ([H])   133.0
C-H   C#C[C]1CCC=CC1c1ccccc1 + hydrogen atom ([H])   87.4
C-H   C#CC1[CH]CC=CC1c1ccccc1 + hydrogen atom ([H])  99.7
C-H   C#CC1C[CH]C=CC1c1ccccc1 + hydrogen atom ([H])  84.0
C-H   C#CC1CC[C]=CC1c1ccccc1 + hydrogen atom ([H])   109.5
C-H   C#CC1CCC=[C]C1c1ccccc1 + hydrogen atom ([H])   110.0
C-H   C#CC1CCC=C[C]1c1ccccc1 + hydrogen atom ([H])   78.3
C-H   C#CC1CCC=CC1c1[c]cccc1 + hydrogen atom ([H])   112.6
C-H   C#CC1CCC=CC1c1c[c]ccc1 + hydrogen atom ([H])   112.4
C-H   C#CC1CCC=CC1c1cc[c]cc1 + hydrogen atom ([H])   112.8